Conformers of CN(C[C@H](CNN)C1CC1)CS(C)(=O)=O (computed, gas phase, atoms numbered as in the SMILES, hydrogens last, machine-learned potential, ±0.1 kcal/mol):

conformer: shape | ΔE (kcal/mol)
1: C1-N2-C3-C4 117°; N2-C3-C4-C5 56°; C3-C4-C5-N6 50°; C4-C5-N6-N7 -179°; C5-N6-N7-H25 -39°; hydrogen bond N7-H···O15 2.27 Å | 0.00
2: C1-N2-C3-C4 81°; N2-C3-C4-C5 177°; C3-C4-C5-N6 -45°; C4-C5-N6-N7 -72°; C5-N6-N7-H25 -25° | 1.30
3: C1-N2-C3-C4 162°; N2-C3-C4-C5 -78°; C3-C4-C5-N6 78°; C4-C5-N6-N7 -72°; C5-N6-N7-H25 35°; hydrogen bond N7-H···N2 2.06 Å | 1.91
4: C1-N2-C3-C4 -80°; N2-C3-C4-C5 -79°; C3-C4-C5-N6 57°; C4-C5-N6-N7 55°; C5-N6-N7-H25 -91° | 2.36
5: C1-N2-C3-C4 -68°; N2-C3-C4-C5 -58°; C3-C4-C5-N6 174°; C4-C5-N6-N7 -76°; C5-N6-N7-H25 -29° | 3.71